Reaction enthalpies from bond strengths (calculated, gas phase, 298.15 K, bond dissociation enthalpies in kJ/mol, machine-learned potential, ±1.9 kJ/mol):

C=CC=CC(C)=O + S → C=CC=CC(=O)S + C: ΔH -14.4 kJ/mol
  broken: C-C in C=CC=CC(C)=O 352.3, S-H in S 380.5
  formed: C-S in C=CC=CC(=O)S 309.2, C-H in C 438.0